A distorted molecule, computed positions (Å) and forces (meV/Å, ±9). Atoms in the order of the SMILES, hydrogens last

CC#CC/C(=N/O)C(N)=O

Energy above the relaxed shape: 322 meV

Positions:
C1 1.716 -3.119 0.514
C2 1.002 -1.841 0.858
C3 0.446 -0.843 1.174
C4 -0.255 0.405 1.496
C5 -0.495 1.239 0.239
N6 0.186 2.342 0.212
O7 -0.094 3.071 -0.956
C8 -1.486 0.674 -0.776
N9 -1.248 0.967 -2.055
O10 -2.371 -0.074 -0.315
H11 2.091 -3.054 -0.497
H12 1.026 -3.930 0.580
H13 2.586 -3.236 1.224
H14 -1.238 0.134 1.925
H15 0.294 0.999 2.205
H16 0.505 3.885 -0.822
H17 -0.669 1.735 -2.356
H18 -1.928 0.573 -2.716

Forces:
C1 516 1803 1095
C2 1623 -2845 -779
C3 -1004 2025 513
C4 -926 -442 -606
C5 782 381 783
N6 -1027 -1106 -304
O7 1778 2441 270
C8 -458 -729 2237
N9 -1216 -698 -1428
O10 1323 1244 -1412
H11 161 -47 -208
H12 -250 -654 171
H13 -993 -120 -806
H14 416 259 -177
H15 228 204 206
H16 -1505 -1932 -428
H17 -60 -163 414
H18 611 379 460